# Conformers (calculated, isolated molecules, atoms numbered as in the SMILES, hydrogens last, ±0.4 kJ/mol)

## FC(F)c1cc(C(F)(F)F)c2cn[nH]c2c1/C=C/C(F)(F)F

| conformer | shape | relative energy (kJ/mol) |
| --- | --- | --- |
| 1 | F1-C2-C4-C5 -117°; C5-C6-C7-F8 -119°; C15-C16-C17-C18 -37°; C17-C18-C19-F20 -121° | 0.0 |
| 2 | F1-C2-C4-C5 -27°; C5-C6-C7-F8 -123°; C15-C16-C17-C18 -136°; C17-C18-C19-F20 -122° | 1.7 |

## FC(F)c1cc(C(F)(F)F)c2cn[nH]c2c1/C=C\C(F)(F)F

| conformer | shape | relative energy (kJ/mol) |
| --- | --- | --- |
| 1 | F1-C2-C4-C5 -116°; C5-C6-C7-F8 5°; C15-C16-C17-C18 -56°; C17-C18-C19-F20 -139° | 0.0 |
| 2 | F1-C2-C4-C5 -110°; C5-C6-C7-F8 -121°; C15-C16-C17-C18 -59°; C17-C18-C19-F20 101° | 0.5 |
| 3 | F1-C2-C4-C5 -69°; C5-C6-C7-F8 124°; C15-C16-C17-C18 62°; C17-C18-C19-F20 20° | 4.2 |

## C#CCC(=S)C=O

| conformer | shape | relative energy (kJ/mol) |
| --- | --- | --- |
| 1 | C2-C3-C4-S5 105°; C3-C4-C6-O7 -10° | 0.0 |
| 2 | C2-C3-C4-S5 -129°; C3-C4-C6-O7 -164° | 18.2 |

11
C#CCC(=S)C=O conformer 1, 0.0 kJ/mol
C -1.282 1.971 -0.704
C -0.373 1.364 -0.200
C 0.730 0.593 0.375
C 0.719 -0.807 -0.184
S 1.753 -1.377 -1.288
C -0.331 -1.730 0.366
O -1.001 -1.443 1.328
H -2.082 2.517 -1.139
H 0.601 0.539 1.457
H 1.681 1.067 0.145
H -0.415 -2.694 -0.156

11
C#CCC(=S)C=O conformer 2, 18.2 kJ/mol
C -1.248 -1.458 1.372
C -0.556 -0.500 1.139
C 0.301 0.637 0.802
C 0.937 0.454 -0.558
S 2.517 0.606 -0.843
C -0.044 0.154 -1.669
O 0.272 -0.292 -2.740
H -1.857 -2.299 1.592
H -0.305 1.548 0.781
H 1.078 0.774 1.550
H -1.096 0.377 -1.426